Conformers of COC(=O)CNC(=O)[C@@H](N)C1CC1, calculated (isolated molecules, atoms numbered as in the SMILES, hydrogens last, from a machine-learned potential, ±0.004 eV)

conformer,shape,energy above the lowest (eV)
1,C1-O2-C3-O4 1°; O2-C3-C5-N6 171°; C3-C5-N6-C7 -75°; C5-N6-C7-O8 -14°; N6-C7-C9-N10 -31°,0.000
2,C1-O2-C3-O4 0°; O2-C3-C5-N6 -179°; C3-C5-N6-C7 -176°; C5-N6-C7-O8 -2°; N6-C7-C9-N10 19°,0.066
3,C1-O2-C3-O4 -1°; O2-C3-C5-N6 -175°; C3-C5-N6-C7 82°; C5-N6-C7-O8 16°; N6-C7-C9-N10 23°; hydrogen bond N6-H···N10 2.13 Å,0.070
4,C1-O2-C3-O4 -1°; O2-C3-C5-N6 -175°; C3-C5-N6-C7 93°; C5-N6-C7-O8 14°; N6-C7-C9-N10 -144°,0.083
5,C1-O2-C3-O4 0°; O2-C3-C5-N6 -179°; C3-C5-N6-C7 -169°; C5-N6-C7-O8 -6°; N6-C7-C9-N10 142°,0.087